Calculated isomers of C3H5FO (gas phase, 298.15 K, machine-learned potential, ±0.007 eV)

isomer: enthalpy above the lowest of these (eV)
- C[C@H]1O[C@@H]1F: 0.000
- C[C@H]1O[C@H]1F: 0.005